**Isomers of C11H12FNO, calculated (isolated molecules, 298.15 K, ±0.2 kcal/mol)**

| isomer | enthalpy above the lowest of these (kcal/mol) |
| --- | --- |
| C=C(CO/C=C\N)c1ccc(F)cc1 | 0.0 |
| C=C(CO/C=C/N)c1ccc(F)cc1 | 4.8 |